**Geometry and vibrations of O=C1[C@@H](CF)CC[C@@H]1F, C6H8F2O (computed, gas phase, Å, at the energy minimum)**

Harmonic vibrations (cm^-1): 44, 101, 151, 224, 256, 274, 368, 476, 531, 550, 586, 724, 765, 882, 901, 950, 981, 999, 1007, 1101, 1138, 1151, 1185, 1195, 1201, 1265, 1307, 1321, 1330, 1333, 1367, 1397, 1419, 1503, 1512, 1515, 1825, 3037, 3043, 3058, 3068, 3070, 3126, 3127, 3136
Zero-point energy: 356 kJ/mol
Entropy at 298.15 K (vibrations below 60 cm^-1 counted as 60): 378.4 J/(mol K)
Rotational constants (GHz): 2.605, 1.258, 1.010

17
C6H8F2O
O 0.537 -2.184 -0.882
C 0.488 -1.076 -0.420
C -0.670 -0.092 -0.567
C -1.980 -0.709 -0.146
F -1.917 -1.031 1.205
C -0.224 1.144 0.225
C 1.309 1.086 0.190
C 1.590 -0.392 0.383
F 2.839 -0.782 -0.024
H -0.738 0.140 -1.634
H -2.811 -0.018 -0.280
H -2.164 -1.630 -0.697
H -0.576 1.062 1.253
H -0.614 2.069 -0.191
H 1.783 1.709 0.944
H 1.683 1.383 -0.792
H 1.463 -0.678 1.432